**Computed reaction energies (gas phase, 298.15 K, ±3 kJ/mol)**

reaction: type, heat of reaction (kJ/mol)
- CC(=O)OCC(CCl)=NO + chlorine (ClCl) -> O=C(CCl)OCC(CCl)=NO + hydrogen chloride (Cl): chlorination of a saturated carbon, -94.3
- CC(=O)OCC(CCl)=NO + hydrogen ([H][H]) -> CC(=O)OCC(CCl)NO: hydrogenation of the C=N bond, -66.8
- CC(=O)OCC(CCl)=NO + chlorine (ClCl) -> CC(=O)OCC(=NO)C(Cl)Cl + hydrogen chloride (Cl): chlorination of a saturated carbon, -99.8
- CC(=O)OCC(CCl)=NO + methane (C) -> CC(CCl)=NO + methyl acetate (COC(C)=O): exchange of groups with methane, 6.5